Computed enthalpies of isomers (isolated molecules, 298.15 K)

C7H14N2O2S2 (±1 kJ/mol):

{"isomer": "CN(C)[C@@]1(/C=N/O)CSCO[C@H]1S", "enthalpy_above_the_lowest_of_these_kj_per_mol": 0.0}
{"isomer": "CN(C)[C@@]1(/C=N/O)CSCO[C@@H]1S", "enthalpy_above_the_lowest_of_these_kj_per_mol": 5.7}
{"isomer": "CN(C)[C@@]1(/C=N\\O)CSCO[C@H]1S", "enthalpy_above_the_lowest_of_these_kj_per_mol": 10.3}
{"isomer": "CN(C)[C@@]1(/C=N\\O)CSCO[C@@H]1S", "enthalpy_above_the_lowest_of_these_kj_per_mol": 12.0}

C6H5F2NO (±1.9 kJ/mol):

{"isomer": "Oc1cc(C(F)F)ccn1", "enthalpy_above_the_lowest_of_these_kj_per_mol": 0.0}
{"isomer": "O=c1cc(C(F)F)cc[nH]1", "enthalpy_above_the_lowest_of_these_kj_per_mol": 0.8}
{"isomer": "Oc1ccncc1C(F)F", "enthalpy_above_the_lowest_of_these_kj_per_mol": 29.8}
{"isomer": "Oc1ccc(C(F)F)nc1", "enthalpy_above_the_lowest_of_these_kj_per_mol": 30.5}
{"isomer": "O=Cc1c[nH]c(C(F)F)c1", "enthalpy_above_the_lowest_of_these_kj_per_mol": 48.9}

C7H10N2O4S2 (±3 kJ/mol):

{"isomer": "Cc1nc(S(C)(=O)=O)cc(S(C)(=O)=O)n1", "enthalpy_above_the_lowest_of_these_kj_per_mol": 0.0}
{"isomer": "CCOc1cc(/C=N/O)c(S(N)(=O)=O)s1", "enthalpy_above_the_lowest_of_these_kj_per_mol": 138.7}
{"isomer": "Cc1c(NO)sc(S(C)(=O)=O)c1/C=N/O", "enthalpy_above_the_lowest_of_these_kj_per_mol": 267.5}

C11H12ClNO (±1 kJ/mol):

{"isomer": "O=C(CCc1ccccc1)/N=C/CCl", "enthalpy_above_the_lowest_of_these_kj_per_mol": 0.0}
{"isomer": "O=C(CCc1ccccc1)/N=C\\CCl", "enthalpy_above_the_lowest_of_these_kj_per_mol": 1.0}